## Calculated tautomeric equilibria (isolated molecules, 298.15 K, from a machine-learned potential, ±0.4 kcal/mol)

| tautomer A | tautomer B | ΔH (A to B) (kcal/mol) | ΔG (A to B) (kcal/mol) |
| --- | --- | --- | --- |
| C=CCC=CCC(N)=O | C=CCC=CCC(=N)O | 11.1 | 11.5 |
| C=CCC=CCC(N)=O | C=CCC=CC=C(N)O | 19.0 | 18.9 |
| CC(=O)CC=CCCN | C=C(O)C=CCCCN | 10.4 | 10.0 |
| CC(=O)CC=CCCN | CC(O)=CC=CCCN | 6.4 | 6.0 |
| CC(=O)CC=CCCN | CC(=O)C=CCCCN | -0.5 | -1.0 |
| CC(=O)CC=CCCN | C=C(O)CC=CCCN | 12.4 | 12.0 |